## Effects of one substituent (calculated, isolated molecules, 298.15 K, ±0.5 kcal/mol)

### Bond dissociation enthalpy

substituent	molecule	product	bond dissociation enthalpy (kcal/mol)
bromo	CC(C)CC(O)CBr	[CH2]C(C)C + O[CH]CBr	82.9
aminomethyl	CC(C)CC(O)CCN	[CH2]C(C)C + NCC[CH]O	83.2
acetamido	CC(=O)NCC(O)CC(C)C	CC(=O)NC[CH]O + [CH2]C(C)C	83.5
vinyl	C=CCC(O)CC(C)C	C=CC[CH]O + [CH2]C(C)C	85.3
H	CC(C)CC(C)O	[CH2]C(C)C + C[CH]O	86.0
hydroxy	CC(C)CC(O)CO	[CH2]C(C)C + O[CH]CO	86.0
chloro	CC(C)CC(O)CCl	[CH2]C(C)C + O[CH]CCl	86.1
trifluoromethyl	CC(C)CC(O)CC(F)(F)F	[CH2]C(C)C + O[CH]CC(F)(F)F	86.1
methyl	CCC(O)CC(C)C	CC[CH]O + [CH2]C(C)C	86.4
methoxycarbonyl	COC(=O)CC(O)CC(C)C	COC(=O)C[CH]O + [CH2]C(C)C	86.6
fluoro	CC(C)CC(O)CF	[CH2]C(C)C + O[CH]CF	87.0
ethynyl	C#CCC(O)CC(C)C	C#CC[CH]O + [CH2]C(C)C	87.6

substituent	molecule	product	bond dissociation enthalpy (kcal/mol)
hydroxy	Oc1cccs1 (2-hydroxythiophene)	Oc1c[c]cs1 + [H]	115.1
acetoxy	CC(=O)Oc1cccs1 (2-acetoxythiophene)	CC(=O)Oc1c[c]cs1 + [H]	115.1
trimethylsilyl	C[Si](C)(C)c1cccs1 (2-trimethylsilylthiophene)	C[Si](C)(C)c1c[c]cs1 + [H]	115.2
cyclobutyl	c1csc(C2CCC2)c1 (2-cyclobutylthiophene)	[c]1csc(C2CCC2)c1 + [H]	115.2
4-aminophenyl	Nc1ccc(-c2cccs2)cc1 (2-(4-aminophenyl)thiophene)	Nc1ccc(-c2c[c]cs2)cc1 + [H]	115.2
methyl	Cc1cccs1 (2-methylthiophene)	Cc1c[c]cs1 + [H]	115.2
bromo	Brc1cccs1 (2-bromothiophene)	Brc1c[c]cs1 + [H]	115.3
phenoxy	c1ccc(Oc2cccs2)cc1 (2-phenoxythiophene)	[c]1csc(Oc2ccccc2)c1 + [H]	115.3
fluoromethyl	FCc1cccs1 (2-fluoromethylthiophene)	FCc1c[c]cs1 + [H]	115.5
vinyl	C=Cc1cccs1 (2-vinylthiophene)	C=Cc1c[c]cs1 + [H]	115.5
methylsulfinyl	CS(=O)c1cccs1 (2-methylsulfinylthiophene)	CS(=O)c1c[c]cs1 + [H]	115.5
trifluoromethyl	FC(F)(F)c1cccs1 (2-trifluoromethylthiophene)	FC(F)(F)c1c[c]cs1 + [H]	116.3

### Deprotonation enthalpy

substituent	molecule	product	deprotonation enthalpy (kcal/mol)
trifluoromethyl	CS(=O)(=O)OCC(=O)NCC(F)(F)F	CS(=O)(=O)OCC(=O)[N-]CC(F)(F)F	333.3
fluoro	CS(=O)(=O)OCC(=O)NCF	CS(=O)(=O)OCC(=O)[N-]CF	337.2
acetoxy	CC(=O)OCNC(=O)COS(C)(=O)=O	CC(=O)OC[N-]C(=O)COS(C)(=O)=O	340.4
vinyl	C=CCNC(=O)COS(C)(=O)=O	C=CC[N-]C(=O)COS(C)(=O)=O	341.7
aminomethyl	CS(=O)(=O)OCC(=O)NCCN	CS(=O)(=O)OCC(=O)[N-]CCN	342.2
isopropyl	CC(C)CNC(=O)COS(C)(=O)=O	CC(C)C[N-]C(=O)COS(C)(=O)=O	343.4
H	CNC(=O)COS(C)(=O)=O	C[N-]C(=O)COS(C)(=O)=O	344.6